**Geometry of COCC(=N)c1ccncc1, C8H10N2O, calculated (gas phase, Å, at the energy minimum)**

Rotational constants (GHz): 3.077, 0.562, 0.478

21
COCC(=N)c1ccncc1 C8H10N2O
C 0.7166 -1.3181 0.8969
H 1.7720 -2.9321 1.8430
C 0.8726 2.0696 -2.9849
C -1.0932 -1.8011 2.8524
H -2.2591 -0.1996 2.0032
C -0.6897 0.5462 -0.0567
H 0.4932 -0.1534 -1.7010
H 1.4800 -1.1790 0.1450
C -0.4319 -0.5319 0.9321
H 1.0102 1.1885 -3.6173
H 0.4776 2.8841 -3.5834
H 1.3156 1.0111 -0.6534
H 1.8405 2.3617 -2.5688
O -0.0627 1.8146 -1.9591
C 0.8855 -2.3112 1.8567
N 0.0073 -2.5633 2.8263
H -1.7972 -2.0167 3.6452
H -1.7746 1.9192 -0.7228
N -1.7597 1.2296 0.0278
C 0.3538 0.7705 -1.1247
C -1.3568 -0.7889 1.9435